Distorted molecules: calculated positions (Å), relaxed positions (Å), forces (eV/Å, ±0.009) and work on the way back, half of force times distance (eV); atoms in the order of the SMILES, hydrogens last

C/N=C(\F)Cc1ccc(OC)cc1

25
positions, relaxed positions, forces, work
C 2.72 -3.34 -1.46 2.72 -3.34 -1.46 0.00 0.01 0.04 0.00
N 1.88 -3.01 -0.32 1.88 -3.01 -0.32 0.00 -0.03 -0.03 0.00
C 1.93 -1.87 0.18 1.93 -1.87 0.18 0.02 0.02 0.01 0.00
F 2.75 -0.89 -0.28 2.75 -0.89 -0.28 0.00 0.00 0.01 0.00
C 1.10 -1.38 1.32 1.10 -1.38 1.32 0.15 0.06 0.09 0.00
C 0.08 -0.36 0.86 0.08 -0.36 0.86 -0.93 -1.23 -0.59 0.00
C 0.28 1.00 1.05 0.28 1.00 1.05 -0.25 -0.19 -0.15 0.00
C -0.65 1.94 0.59 -0.65 1.94 0.59 -0.02 0.04 -0.01 0.00
C -1.79 1.50 -0.06 -1.79 1.50 -0.06 0.20 -0.20 0.10 0.00
O -2.76 2.33 -0.55 -2.76 2.33 -0.55 -0.04 -0.06 -0.02 0.00
C -2.56 3.72 -0.38 -2.56 3.72 -0.38 0.02 0.01 0.01 0.00
C -2.01 0.14 -0.26 -2.01 0.14 -0.26 0.56 -1.71 0.19 0.00
C -1.09 -0.86 0.19 -1.08 -0.78 0.20 0.95 6.89 0.96 0.29
H 3.42 -2.56 -1.73 3.42 -2.56 -1.73 0.01 0.02 -0.01 0.00
H 3.27 -4.25 -1.22 3.27 -4.25 -1.22 0.00 -0.01 0.00 0.00
H 2.08 -3.56 -2.31 2.08 -3.56 -2.31 -0.02 -0.01 -0.02 0.00
H 0.61 -2.25 1.76 0.61 -2.25 1.76 0.00 0.01 0.00 0.00
H 1.76 -0.94 2.07 1.76 -0.94 2.07 0.03 -0.02 0.01 0.00
H 1.17 1.34 1.56 1.17 1.34 1.56 0.01 -0.05 0.01 0.00
H -0.46 2.99 0.76 -0.46 2.99 0.76 0.00 -0.01 0.00 0.00
H -1.64 4.05 -0.87 -1.64 4.05 -0.87 -0.01 0.00 -0.01 0.00
H -3.41 4.20 -0.85 -3.41 4.20 -0.85 0.00 -0.01 0.00 0.00
H -2.52 3.98 0.68 -2.52 3.98 0.68 0.00 0.00 0.01 0.00
H -2.90 -0.18 -0.77 -2.90 -0.18 -0.77 -0.09 0.13 -0.04 0.00
H -1.24 -1.84 0.03 -1.24 -1.84 0.03 -0.59 -3.67 -0.56 0.00

Sum of the work: 0.29 eV. Energy above the relaxed shape: 0.29 eV

COC[C@H](c1ccccc1)C1CC1

29
positions, relaxed positions, forces, work
C -2.13 2.15 -1.71 -2.15 2.19 -1.74 -1.61 2.48 -1.38 0.09
O -1.59 1.25 -0.85 -1.55 1.26 -0.87 2.33 0.12 0.41 0.04
C -0.20 1.66 -0.65 -0.22 1.63 -0.58 -2.30 -3.72 3.63 0.21
C 0.42 0.66 0.35 0.40 0.60 0.36 -3.64 -2.13 -0.44 0.10
C 0.64 -0.75 -0.30 0.64 -0.73 -0.31 1.83 4.66 1.51 0.04
C -0.38 -1.52 -0.74 -0.43 -1.55 -0.70 -4.93 1.80 1.72 0.13
C -0.18 -2.71 -1.24 -0.19 -2.77 -1.31 -2.53 -5.36 -2.91 0.28
C 1.05 -3.18 -1.55 1.11 -3.21 -1.54 3.56 -1.47 -0.32 0.13
C 2.11 -2.40 -1.20 2.18 -2.41 -1.16 3.52 2.88 1.91 0.15
C 1.94 -1.07 -0.51 1.94 -1.18 -0.54 -3.60 -7.30 -3.55 0.45
C -0.50 0.53 1.64 -0.40 0.47 1.63 1.06 -1.24 -2.92 0.10
C 0.32 0.13 2.87 0.30 0.09 2.90 -2.91 -1.98 0.70 0.08
C -0.14 1.47 2.69 -0.21 1.49 2.72 -3.94 4.23 2.72 0.22
H -2.16 3.25 -1.32 -2.18 3.19 -1.29 -0.01 -1.77 -0.25 0.05
H -3.16 1.82 -1.94 -3.17 1.85 -1.93 0.45 0.33 0.09 0.00
H -1.58 2.24 -2.68 -1.62 2.25 -2.69 -0.17 -0.30 0.38 0.00
H -0.19 2.56 -0.16 -0.21 2.61 -0.09 -0.17 2.84 1.05 0.11
H 0.36 1.68 -1.48 0.37 1.70 -1.50 1.61 0.05 -3.51 0.04
H 1.33 1.03 0.69 1.39 1.01 0.63 1.85 0.65 0.47 0.03
H -1.47 -1.24 -0.56 -1.44 -1.21 -0.54 1.76 -0.02 -0.19 0.02
H -0.97 -3.49 -1.57 -1.03 -3.39 -1.61 0.52 1.88 0.83 0.06
H 1.35 -4.16 -1.97 1.29 -4.16 -2.02 -1.08 0.76 0.27 0.03
H 3.22 -2.74 -1.29 3.19 -2.73 -1.33 -2.23 0.43 -0.21 0.04
H 2.76 -0.57 -0.32 2.77 -0.56 -0.24 3.78 2.83 1.32 0.09
H -1.52 0.08 1.42 -1.40 0.10 1.50 1.47 0.97 0.81 0.13
H -0.26 -0.51 3.56 -0.21 -0.55 3.60 0.66 0.41 -0.13 0.01
H 1.31 -0.08 2.78 1.37 -0.07 2.84 2.23 -0.63 -0.34 0.05
H -1.06 1.88 3.33 -1.07 1.80 3.29 2.15 -1.19 -1.17 0.06
H 0.52 2.31 2.55 0.52 2.27 2.54 0.33 -0.19 -0.49 0.01

Sum of the work: 2.75 eV. Energy above the relaxed shape: 2.81 eV